Conformers, calculated (isolated molecules, atoms numbered as in the SMILES, hydrogens last, ±0.004 eV)

**CS[C@@]1(S(N)(=O)=O)CCC[C@@H](Cl)[C@@H]1NNC#N**

conformer  shape                                                                                                                                                                                                                                       ΔE (eV)
1          C1-S2-C3-S4 -164°; S2-C3-S4-N5 71°; C3-S4-N5-H21 133°; C11-C13-N14-N15 99°; C13-N14-N15-C16 45°; S2 on C3 equatorial; S4 on C3 axial; Cl12 on C11 equatorial; N14 on C13 equatorial; hydrogen bond N14-H···O6 2.21 Å                        0.000
2          C1-S2-C3-S4 65°; S2-C3-S4-N5 50°; C3-S4-N5-H21 80°; C11-C13-N14-N15 81°; C13-N14-N15-C16 87°; S2 on C3 equatorial; S4 on C3 axial; Cl12 on C11 equatorial; N14 on C13 equatorial                                                            0.049
3          C1-S2-C3-S4 -79°; S2-C3-S4-N5 -59°; C3-S4-N5-H21 -65°; C11-C13-N14-N15 146°; C13-N14-N15-C16 -127°; S2 on C3 axial; S4 on C3 equatorial; Cl12 on C11 axial; N14 on C13 axial; hydrogen bond N15-H···O6 2.02 Å                               0.101
4          C1-S2-C3-S4 -52°; S2-C3-S4-N5 -156°; C3-S4-N5-H21 99°; C11-C13-N14-N15 91°; C13-N14-N15-C16 47°; S2 on C3 equatorial; S4 on C3 axial; Cl12 on C11 equatorial; N14 on C13 equatorial; hydrogen bond N14-H···O6 2.22 Å                        0.103
5          C1-S2-C3-S4 87°; S2-C3-S4-N5 -64°; C3-S4-N5-H21 119°; C11-C13-N14-N15 94°; C13-N14-N15-C16 80°; S2 on C3 axial; S4 on C3 equatorial; Cl12 on C11 axial; N14 on C13 axial; hydrogen bond N5-H···N17 2.29 Å; hydrogen bond N14-H···O6 1.82 Å  0.104

**CS[C@@]1(S(N)(=O)=O)CCC[C@@H](Cl)[C@H]1NNC#N**

conformer  shape                                                                                                                                                                                                               ΔE (eV)
1          C1-S2-C3-S4 76°; S2-C3-S4-N5 55°; C3-S4-N5-H21 75°; C11-C13-N14-N15 -127°; C13-N14-N15-C16 48°; S2 on C3 axial; S4 on C3 equatorial; Cl12 on C11 axial; N14 on C13 equatorial; hydrogen bond N15-H···O7 2.12 Å      0.000
2          C1-S2-C3-S4 -45°; S2-C3-S4-N5 -164°; C3-S4-N5-H21 96°; C11-C13-N14-N15 -148°; C13-N14-N15-C16 136°; S2 on C3 axial; S4 on C3 equatorial; Cl12 on C11 axial; N14 on C13 equatorial; hydrogen bond N15-H···O6 2.00 Å  0.083
3          C1-S2-C3-S4 -76°; S2-C3-S4-N5 -57°; C3-S4-N5-H21 -116°; C11-C13-N14-N15 -163°; C13-N14-N15-C16 74°                                                                                                                  0.139
4          C1-S2-C3-S4 -145°; S2-C3-S4-N5 65°; C3-S4-N5-H21 144°; C11-C13-N14-N15 -126°; C13-N14-N15-C16 -137°; S2 on C3 equatorial; S4 on C3 axial; Cl12 on C11 equatorial; N14 on C13 axial                                  0.152
5          C1-S2-C3-S4 -81°; S2-C3-S4-N5 -50°; C3-S4-N5-H21 -164°; C11-C13-N14-N15 -141°; C13-N14-N15-C16 141°; S2 on C3 axial; S4 on C3 equatorial; Cl12 on C11 axial; N14 on C13 equatorial                                  0.193

**CS[C@@]1(S(N)(=O)=O)CCC[C@H](Cl)[C@@H]1NNC#N**

conformer  shape                                                                                                                                                                                                               ΔE (eV)
1          C1-S2-C3-S4 -80°; S2-C3-S4-N5 -62°; C3-S4-N5-H21 63°; C11-C13-N14-N15 148°; C13-N14-N15-C16 -99°; S2 on C3 axial; S4 on C3 equatorial; Cl12 on C11 equatorial; N14 on C13 axial                                     0.000
2          C1-S2-C3-S4 -81°; S2-C3-S4-N5 -63°; C3-S4-N5-H21 -107°; C11-C13-N14-N15 148°; C13-N14-N15-C16 -94°; S2 on C3 axial; S4 on C3 equatorial; Cl12 on C11 equatorial; N14 on C13 axial                                   0.069
3          C1-S2-C3-S4 -82°; S2-C3-S4-N5 172°; C3-S4-N5-H21 -132°; C11-C13-N14-N15 -41°; C13-N14-N15-C16 -148°; S2 on C3 axial; S4 on C3 equatorial; Cl12 on C11 equatorial; N14 on C13 axial                                  0.109
4          C1-S2-C3-S4 -81°; S2-C3-S4-N5 -62°; C3-S4-N5-H21 -152°; C11-C13-N14-N15 -73°; C13-N14-N15-C16 134°; S2 on C3 axial; S4 on C3 equatorial; Cl12 on C11 equatorial; N14 on C13 axial; hydrogen bond N15-H···O6 2.04 Å  0.134

**CS[C@@]1(S(N)(=O)=O)CCC[C@H](Cl)[C@H]1NNC#N**

conformer  shape                                                                                                                                                                                     ΔE (eV)
1          C1-S2-C3-S4 -78°; S2-C3-S4-N5 -48°; C3-S4-N5-H21 65°; C11-C13-N14-N15 44°; C13-N14-N15-C16 137°; S2 on C3 axial; S4 on C3 equatorial; Cl12 on C11 equatorial; N14 on C13 equatorial       0.000
2          C1-S2-C3-S4 -81°; S2-C3-S4-N5 -50°; C3-S4-N5-H21 -79°; C11-C13-N14-N15 -93°; C13-N14-N15-C16 -99°; S2 on C3 axial; S4 on C3 equatorial; Cl12 on C11 equatorial; N14 on C13 equatorial     0.096
3          C1-S2-C3-S4 -80°; S2-C3-S4-N5 -52°; C3-S4-N5-H21 -105°; C11-C13-N14-N15 61°; C13-N14-N15-C16 -102°; S2 on C3 axial; S4 on C3 equatorial; Cl12 on C11 equatorial; N14 on C13 equatorial    0.197
4          C1-S2-C3-S4 -81°; S2-C3-S4-N5 -168°; C3-S4-N5-H21 -130°; C11-C13-N14-N15 -144°; C13-N14-N15-C16 100°; S2 on C3 axial; S4 on C3 equatorial; Cl12 on C11 equatorial; N14 on C13 equatorial  0.216
5          C1-S2-C3-S4 -53°; S2-C3-S4-N5 -38°; C3-S4-N5-H21 -83°; C11-C13-N14-N15 -91°; C13-N14-N15-C16 -142°; S2 on C3 axial; S4 on C3 equatorial; Cl12 on C11 equatorial; N14 on C13 equatorial    0.234